A distorted molecule: computed positions (Å), relaxed positions (Å), forces (kJ/mol/Å, ±0.9) and work on the way back, half of force times distance (kJ/mol); atoms in the order of the SMILES, hydrogens last

## C=CO[C@@H](/C=C\c1ccc(Cl)cc1)OC

Positions:
C1 -1.713 -1.770 1.446
C2 -1.339 -1.203 2.595
O3 -0.664 -0.230 2.758
C4 0.004 0.489 1.617
C5 -1.004 1.365 0.943
C6 -1.216 1.435 -0.375
C7 -0.460 0.728 -1.418
C8 0.930 0.583 -1.362
C9 1.617 -0.097 -2.360
C10 0.911 -0.634 -3.427
Cl11 1.762 -1.484 -4.672
C12 -0.468 -0.488 -3.519
C13 -1.140 0.199 -2.520
O14 1.072 1.270 2.028
C15 2.136 0.499 2.568
H16 -2.316 -2.662 1.499
H17 -1.463 -1.383 0.471
H18 -1.639 -1.609 3.551
H19 0.348 -0.325 0.968
H20 -1.624 1.939 1.620
H21 -2.037 2.051 -0.723
H22 1.479 1.035 -0.547
H23 2.692 -0.201 -2.320
H24 -0.998 -0.904 -4.362
H25 -2.214 0.320 -2.588
H26 2.482 -0.241 1.840
H27 1.829 -0.010 3.479
H28 2.941 1.194 2.788

Relaxed positions:
C1 -1.713 -1.770 1.446
C2 -1.339 -1.203 2.595
O3 -0.572 -0.098 2.780
C4 0.004 0.489 1.617
C5 -1.004 1.365 0.943
C6 -1.216 1.435 -0.375
C7 -0.460 0.728 -1.418
C8 0.930 0.583 -1.362
C9 1.617 -0.097 -2.360
C10 0.911 -0.634 -3.427
Cl11 1.762 -1.484 -4.672
C12 -0.468 -0.488 -3.519
C13 -1.140 0.199 -2.520
O14 1.072 1.270 2.028
C15 2.136 0.499 2.568
H16 -2.316 -2.662 1.499
H17 -1.463 -1.383 0.471
H18 -1.639 -1.609 3.551
H19 0.348 -0.325 0.968
H20 -1.624 1.939 1.620
H21 -2.037 2.051 -0.723
H22 1.479 1.035 -0.547
H23 2.692 -0.201 -2.320
H24 -0.998 -0.904 -4.362
H25 -2.214 0.320 -2.588
H26 2.482 -0.241 1.840
H27 1.829 -0.010 3.479
H28 2.941 1.194 2.788

Forces:
C1 -46.5 -70.5 -35.0
C2 -474.0 -688.8 -137.3
O3 661.2 935.4 111.4
C4 -46.0 -71.1 -21.4
C5 -7.2 -6.1 26.6
C6 5.8 -3.6 3.3
C7 0.9 -2.6 -3.3
C8 -1.1 -0.2 -1.4
C9 0.4 0.6 1.5
C10 -1.9 -0.9 -0.6
Cl11 -0.3 0.8 0.8
C12 3.9 1.0 1.8
C13 -2.5 1.6 0.9
O14 -72.7 -51.0 49.3
C15 14.2 -8.3 2.4
H16 0.4 -0.7 -6.6
H17 0.1 2.1 1.6
H18 -30.3 -44.0 2.7
H19 0.5 3.0 4.8
H20 -0.2 0.1 -2.7
H21 0.0 0.9 1.7
H22 0.9 0.4 -0.3
H23 0.1 -0.1 -0.1
H24 -0.8 -0.6 -1.0
H25 1.2 -0.6 0.2
H26 -2.8 2.2 1.3
H27 -1.5 1.1 -0.2
H28 -1.5 -0.4 -0.4

Work:
C1 0.0
C2 0.0
O3 93.4
C4 0.0
C5 0.0
C6 0.0
C7 0.0
C8 0.0
C9 0.0
C10 0.0
Cl11 0.0
C12 0.0
C13 0.0
O14 0.0
C15 0.0
H16 0.0
H17 0.0
H18 0.0
H19 0.0
H20 0.0
H21 0.0
H22 0.0
H23 0.0
H24 0.0
H25 0.0
H26 0.0
H27 0.0
H28 0.0

Sum of the work: 93.4 kJ/mol. Energy above the relaxed shape: 81.5 kJ/mol